Calculated tautomers (gas phase, 298.15 K, ±0.5 kcal/mol):

tautomer A: tautomer B; ΔH (A to B) (kcal/mol); ΔG (A to B) (kcal/mol)
CC(=O)C(=O)CC1CC1: CC(O)C(=O)C=C1CC1; 17.1; 17.8
CC(=O)C(=O)CC1CC1: CC(O)=C(O)C=C1CC1; 23.0; 23.3
CC(=O)C(=O)CC1CC1: CC(O)=C(O)CC1=CC1; 42.2; 42.0
CC(=O)C(=O)CC1CC1: C=C(O)C(O)C=C1CC1; 32.9; 33.5
CC(=O)C(=O)CCC(=O)O: CC(O)C(=O)C=CC(=O)O; 12.2; 12.5
CC(=O)C(=O)CCC(=O)O: C=C(O)C(O)=CC=C(O)O; 37.1; 38.4
CC(=O)C(=O)CCC(=O)O: C=C(O)C(=O)CCC(=O)O; 4.8; 5.8
CC(=O)C(=O)CCC(=O)O: CC(=O)C(O)=CCC(=O)O; 2.7; 2.9
CC(=O)C(=O)CCN: C=C(O)C(=O)CCN; 4.3; 5.5
CC(=O)C(=O)CCN: C=C(O)C(O)=CCN; 14.3; 15.8
CC(=O)C(=O)CCN: CC(=O)C(O)=CCN; 3.1; 3.3
CC(=O)C(=O)COc1ccccc1: CC(=O)C(O)=COc1ccccc1; -0.6; -0.4
CC(=O)C(=O)COc1ccccc1: C=C(O)C(O)=COc1ccccc1; 12.5; 13.1
CC(=O)C(=O)COc1ccccc1: C=C(O)C(=O)COc1ccccc1; 4.3; 5.5
CC(=O)C(=O)Cc1ccc(N)cc1: C=C(O)C(O)=CC1C=CC(=N)C=C1; 43.7; 44.7
CC(=O)C(=O)Cc1ccc(N)cc1: CC(=O)C(O)=CC1C=CC(=N)C=C1; 27.7; 28.3
CC(=O)C(=O)Cc1ccc(N)cc1: CC(=O)C(=O)CC1C=CC(=N)C=C1; 26.0; 26.1
CC(=O)C(=O)Cc1ccc(N)cc1: C=C(O)C(=O)CC1C=CC(=N)C=C1; 30.3; 31.5
CC(=O)C(=O)Cc1ccccc1: C=C(O)C(=O)Cc1ccccc1; 5.1; 6.2
CC(=O)C(=O)Cc1ccccc1: C=C(O)C(O)=Cc1ccccc1; 15.2; 16.1
CC(=O)C(=O)Cc1ccccc1: CC(=O)C(O)=Cc1ccccc1; -1.7; -0.7
pyruvic acid (CC(=O)C(=O)O): C=C(O)C(=O)O; 5.9; 6.6
CC(=O)C(C)=O: C=C(O)C(=C)O; 19.9; 21.3
CC(=O)C(C)=O: C=C(O)C(C)=O; 4.4; 5.3